Computed positions (Å) and forces (eV/Å, ±0.009), one bond to hydrogen stretched or pressed. Atoms in the order of the SMILES, hydrogens last

molecule,bond,relaxed length (Å),length (Å),"force on H, away from its neighbour (eV/Å)",energy above the relaxed shape (eV)
COc1ccc(/C=C/C=C/C2CCC2)cc1,C13–H29,1.090,1.416,-4.417,0.983
CO/C(C[Si](C)(C)C)=N/CCl,C4–H16,1.093,1.005,3.670,0.147

COc1ccc(/C=C/C=C/C2CCC2)cc1

atom x y z Fx Fy Fz
C1 5.881 -3.125 -2.369 -0.011 -0.005 0.002
O2 5.111 -3.112 -1.183 0.001 0.014 -0.024
C3 4.010 -2.315 -1.179 -0.011 -0.015 0.044
C4 3.263 -2.320 0.005 0.010 0.029 -0.054
C5 2.124 -1.549 0.112 0.000 -0.010 0.006
C6 1.684 -0.746 -0.954 0.021 -0.006 -0.019
C7 0.481 0.079 -0.892 -0.008 0.016 -0.029
C8 -0.361 0.204 0.150 0.011 -0.003 0.016
C9 -1.540 1.043 0.125 -0.013 -0.008 0.014
C10 -2.384 1.173 1.161 -0.008 0.000 0.017
C11 -3.601 2.021 1.170 0.005 -0.027 0.030
C12 -4.950 1.383 1.601 -0.090 0.227 -0.201
C13 -5.300 2.704 2.318 -1.686 2.180 -2.259
C14 -3.793 3.033 2.331 -0.135 0.172 -0.243
C15 2.445 -0.755 -2.121 -0.009 -0.015 0.023
C16 3.600 -1.527 -2.247 -0.019 0.008 0.011
H17 6.284 -2.134 -2.590 0.000 0.008 0.002
H18 5.291 -3.472 -3.219 0.003 -0.006 0.003
H19 6.698 -3.815 -2.189 0.008 -0.006 0.004
H20 3.600 -2.937 0.823 0.003 -0.016 0.024
H21 1.567 -1.573 1.037 -0.005 0.002 0.000
H22 0.257 0.642 -1.794 0.000 -0.006 0.014
H23 -0.174 -0.339 1.071 -0.007 0.003 -0.005
H24 -1.739 1.588 -0.793 0.000 0.006 -0.002
H25 -2.177 0.623 2.076 0.010 -0.009 -0.002
H26 -3.720 2.527 0.212 -0.013 0.018 -0.012
H27 -5.611 1.022 0.817 0.012 -0.025 0.010
H28 -4.775 0.582 2.320 -0.030 0.023 0.059
H29 -6.008 3.580 1.460 2.190 -2.727 2.698
H30 -5.818 2.646 3.272 -0.194 0.211 -0.171
H31 -3.478 4.061 2.161 0.008 -0.034 0.020
H32 -3.317 2.658 3.238 -0.055 -0.010 0.049
H33 2.130 -0.146 -2.959 0.002 0.002 -0.003
H34 4.155 -1.503 -3.171 0.012 0.006 -0.023

CO/C(C[Si](C)(C)C)=N/CCl

atom x y z Fx Fy Fz
C1 -1.250 2.632 1.389 -0.021 -0.011 0.008
O2 -0.569 1.859 0.399 -0.004 0.006 -0.007
C3 0.439 1.085 0.841 -0.021 -0.077 0.079
C4 1.051 0.329 -0.285 -1.053 -2.235 2.437
Si5 -0.182 -0.838 -1.144 -0.018 -0.047 0.046
C6 -1.168 0.134 -2.393 0.021 0.014 0.003
C7 0.837 -2.143 -2.008 -0.026 0.010 -0.008
C8 -1.322 -1.612 0.108 -0.026 0.012 -0.009
N9 0.706 1.061 2.088 0.019 0.002 0.000
C10 1.827 0.298 2.530 -0.035 -0.004 -0.010
Cl11 1.508 -1.486 2.559 -0.004 0.003 -0.003
H12 -2.017 3.176 0.847 0.009 -0.005 0.008
H13 -1.691 1.983 2.142 0.016 0.015 -0.024
H14 -0.561 3.318 1.876 0.001 -0.003 0.005
H15 1.907 -0.248 0.056 -0.028 -0.043 0.033
H16 1.363 0.984 -0.981 1.117 2.386 -2.555
H17 -1.753 0.912 -1.902 0.005 0.000 0.003
H18 -1.853 -0.519 -2.936 -0.010 -0.013 -0.004
H19 -0.518 0.615 -3.125 0.004 0.001 -0.007
H20 1.401 -2.737 -1.289 0.013 -0.010 0.019
H21 0.200 -2.820 -2.578 0.001 -0.003 0.000
H22 1.547 -1.692 -2.702 0.010 0.001 -0.013
H23 -1.894 -0.851 0.643 0.009 -0.004 -0.012
H24 -0.772 -2.193 0.846 0.012 -0.005 0.003
H25 -2.032 -2.274 -0.391 -0.004 0.001 0.006
H26 2.053 0.549 3.558 0.007 0.007 0.013
H27 2.715 0.421 1.912 0.007 0.003 -0.013